**Proton affinities of COOCSC (calculated, isolated molecules, 298.15 K, ±0.4 kcal/mol)**

ion formed  atom  proton affinity (kcal/mol)
COOC[SH+]C  S     201.0
C[OH+]OCSC  O     189.7
CO[OH+]CSC  O     184.9